Electron affinities of radicals (calculated, isolated molecules, 298.15 K, ±0.03 eV)

| radical | anion | electron affinity (eV) |
| --- | --- | --- |
| CCc1ccc(SC)c([NH])c1OC(F)(F)F | CCc1ccc(SC)c([NH-])c1OC(F)(F)F | 2.311 |